Calculated electron affinities of radicals (isolated molecules, 298.15 K, ±3 kJ/mol)

radical: anion | electron affinity (kJ/mol)
CS(=O)(=O)C1CCC[N]C1C(=O)Oc1cc(O)on1: CS(=O)(=O)C1CCC[N-]C1C(=O)Oc1cc(O)on1 | 199.9
CS(=O)(=O)[C]1CCCNC1C(=O)Oc1cc(O)on1: CS(=O)(=O)[C-]1CCCNC1C(=O)Oc1cc(O)on1 | 235.7
[CH2]S(=O)(=O)C1CCCNC1C(=O)Oc1cc(O)on1: [CH2-]S(=O)(=O)C1CCCNC1C(=O)Oc1cc(O)on1 | 265.7
CS(=O)(=O)C1CCCNC1C(=O)Oc1cc([O])on1: CS(=O)(=O)C1CCCNC1C(=O)Oc1cc([O-])on1 | 302.9